Isomers, calculated (gas phase, 298.15 K):

C19H29N2OP (±4 kJ/mol):

isomer                                                              enthalpy above the lowest of these (kJ/mol)
CP(C)C1(NC(=O)c2cccc3c2CCCCN3)CCCCC1                                0.0
CC(=O)[C@@H]1c2c[nH]cc2[C@@H](C#N)C[C@H]1[C@@H](C)[P@](C)CC(C)(C)C  53.5
C=Cc1ccc(O[C@@]23CC[C@H](P(C)C)[C@@H]2NCNC3)c(CC)c1                 140.0

C11H11BN2O6S (±4 kJ/mol):

isomer                                         enthalpy above the lowest of these (kJ/mol)
NS(=O)(=O)c1ccc(CB(O)O)c(C(=O)c2cocn2)c1       0.0
C#C[C@@H]1CCC[C@H]1C(=O)Oc1nc(B(O)OC(=O)O)ns1  59.5

C7H9NO4 (±0.9 kJ/mol):

isomer                             enthalpy above the lowest of these (kJ/mol)
CC[C@@H]1C(=O)NC(=O)[C@H]1C(=O)O   0.0
CC[C@@H]1C(=O)NC(=O)[C@@H]1C(=O)O  11.2